## Conformers of O=C[C@]12CC[C@H](/C=N/O)[C@@H](O)[C@@H]1CNCN2, calculated (gas phase, atoms numbered as in the SMILES, hydrogens last, from a machine-learned potential, ±0.004 eV)

conformer,shape,relative energy (eV)
1,O1-C2-C3-C4 -87°; C5-C6-C7-N8 -127°; C7-N8-O9-H24 -179°; C6-C10-O11-H26 -64°; C2 on C3 axial; N16 on C3 equatorial; C7 on C6 equatorial; O11 on C10 equatorial; C13 on C12 equatorial; C2 on C3 axial; C4 on C3 equatorial; C10 on C12 equatorial; hydrogen bond O11-H···N8 2.15 Å,0.000
2,O1-C2-C3-C4 -90°; C5-C6-C7-N8 146°; C7-N8-O9-H24 177°; C6-C10-O11-H26 -38°; C2 on C3 axial; N16 on C3 equatorial; C7 on C6 equatorial; O11 on C10 equatorial; C13 on C12 equatorial; C2 on C3 axial; C4 on C3 equatorial; C10 on C12 equatorial,0.058
3,O1-C2-C3-C4 -90°; C5-C6-C7-N8 163°; C7-N8-O9-H24 178°; C6-C10-O11-H26 -40°; C2 on C3 axial; N16 on C3 equatorial; C7 on C6 equatorial; O11 on C10 equatorial; C13 on C12 equatorial; C2 on C3 axial; C4 on C3 equatorial; C10 on C12 equatorial; hydrogen bond O11-H···N8 2.12 Å,0.060
4,O1-C2-C3-C4 -94°; C5-C6-C7-N8 -4°; C7-N8-O9-H24 180°; C6-C10-O11-H26 -167°; C2 on C3 axial; N16 on C3 equatorial; C7 on C6 equatorial; O11 on C10 equatorial; C13 on C12 equatorial; C2 on C3 axial; C4 on C3 equatorial; C10 on C12 equatorial,0.119